## Tautomeric equilibria, calculated (isolated molecules, 298.15 K, ±0.02 eV)

| tautomer A | tautomer B | ΔH (A to B) (eV) | ΔG (A to B) (eV) |
| --- | --- | --- | --- |
| CC(C)(C)CNC(O)C(N)=CO | CC(C)(C)CNC(=O)C(N)CO | -1.149 | -1.147 |
| CC(C)(C)CN=C(O)C(N)CO | CC(C)(C)CNC(=O)C(N)CO | -0.555 | -0.561 |
| CC(C)(C)CNC(O)C(=N)CO | CC(C)(C)CNC(=O)C(N)CO | -1.085 | -1.052 |
| CC(C)(C)CNC(O)=C(N)CO | CC(C)(C)CNC(=O)C(N)CO | -1.255 | -1.228 |
| COC(=O)COC=CO | COC(=O)COCC=O | -0.232 | -0.227 |
| COC(O)=COC=CO | COC(=O)COCC=O | -1.534 | -1.497 |
| COC(O)=COCC=O | COC(=O)COCC=O | -1.115 | -1.085 |
| CCCCOC1CCCC(CN=O)O1 | CCCCOC1CCCC(C=NO)O1 | -0.620 | -0.628 |